Conformers (calculated, gas phase, atoms numbered as in the SMILES, hydrogens last, from a machine-learned potential, ±0.1 kcal/mol):

**C=C/C=C(\[SiH3])C(=O)F**

conformer: shape | energy above the lowest (kcal/mol)
1: C1-C2-C3-C4 180°; C3-C4-C6-O7 0° | 0.00
2: C1-C2-C3-C4 -40°; C3-C4-C6-O7 -170° | 3.38

**C=C/C=C(/[SiH3])C(=O)OC(F)(F)F**

1: C1-C2-C3-C4 179°; C3-C4-C6-O7 2°; C4-C6-O8-C9 -180°; C6-O8-C9-F10 -180° | 0.00
2: C1-C2-C3-C4 180°; C3-C4-C6-O7 -180°; C4-C6-O8-C9 -179°; C6-O8-C9-F10 61° | 1.37
3: C1-C2-C3-C4 39°; C3-C4-C6-O7 -128°; C4-C6-O8-C9 -177°; C6-O8-C9-F10 -64° | 5.62
4: C1-C2-C3-C4 179°; C3-C4-C6-O7 -103°; C4-C6-O8-C9 16°; C6-O8-C9-F10 -74° | 6.98

**C=C/C=C(\[SiH3])C(=O)OC(F)(F)F**

1: C1-C2-C3-C4 -180°; C3-C4-C6-O7 -179°; C4-C6-O8-C9 -179°; C6-O8-C9-F10 180° | 0.00
2: C1-C2-C3-C4 180°; C3-C4-C6-O7 -2°; C4-C6-O8-C9 180°; C6-O8-C9-F10 61° | 0.08
3: C1-C2-C3-C4 40°; C3-C4-C6-O7 167°; C4-C6-O8-C9 178°; C6-O8-C9-F10 62° | 3.95

**C=C/C=C(/[SiH3])C(=O)[Si](C)(C)C**

1: C1-C2-C3-C4 -179°; C3-C4-C6-O7 -136°; C4-C6-Si8-C9 9° | 0.00
2: C1-C2-C3-C4 179°; C3-C4-C6-O7 102°; C4-C6-Si8-C9 73° | 0.78
3: C1-C2-C3-C4 36°; C3-C4-C6-O7 -130°; C4-C6-Si8-C9 -7° | 1.11

**C=C/C=C(\[SiH3])C(=O)[Si](C)(C)C**

1: C1-C2-C3-C4 180°; C3-C4-C6-O7 179°; C4-C6-Si8-C9 -178° | 0.00
2: C1-C2-C3-C4 -178°; C3-C4-C6-O7 36°; C4-C6-Si8-C9 -104° | 3.66
3: C1-C2-C3-C4 -39°; C3-C4-C6-O7 -166°; C4-C6-Si8-C9 171° | 4.05
4: C1-C2-C3-C4 37°; C3-C4-C6-O7 -35°; C4-C6-Si8-C9 -136° | 6.49

**C=C/C=C(\[SiH3])C(=O)c1ccc(C(F)(F)F)cc1**

1: C1-C2-C3-C4 -178°; C3-C4-C6-O7 -152°; C4-C6-C8-C9 -146°; C10-C11-C12-F13 -85° | 0.00
2: C1-C2-C3-C4 -39°; C3-C4-C6-O7 -145°; C4-C6-C8-C9 32°; C10-C11-C12-F13 -92° | 3.54
3: C1-C2-C3-C4 -39°; C3-C4-C6-O7 -145°; C4-C6-C8-C9 -151°; C10-C11-C12-F13 27° | 3.57
4: C1-C2-C3-C4 -37°; C3-C4-C6-O7 40°; C4-C6-C8-C9 -157°; C10-C11-C12-F13 -61° | 4.58